## Computed deprotonation enthalpies of C=C(C)C(C)(O)OC (gas phase, 298.15 K, from a machine-learned potential, ±1.9 kJ/mol)

ion formed: atom | deprotonation enthalpy (kJ/mol)
C=C(C)C(C)([O-])OC: O | 1513.8